Conformers of C=C/C(=N/O)c1ccccc1, computed (isolated molecules, atoms numbered as in the SMILES, hydrogens last, ±0.4 kJ/mol):

conformer	shape	relative energy (kJ/mol)
1	C1-C2-C3-N4 175°; C3-N4-O5-H15 -178°; C2-C3-C6-C7 116°	0.00
2	C1-C2-C3-N4 30°; C3-N4-O5-H15 179°; C2-C3-C6-C7 41°	11.26